## Computed proton affinities (gas phase, 298.15 K, machine-learned potential, ±0.4 kcal/mol)

### CC(CCO)N=O

{"ion_formed": "CC(CC[OH2+])N=O", "atom": "O", "proton_affinity_kcal_per_mol": 192.0}

### CC(CO)N=O

{"ion_formed": "CC(C[OH2+])N=O", "atom": "O", "proton_affinity_kcal_per_mol": 187.1}